Distorted molecules, calculated positions (Å) and forces (kcal/mol/Å, ±0.2). Atoms in the order of the SMILES, hydrogens last

C=C/C=C(\C(=O)CO)C(C)(C)C

Energy above the relaxed shape: 115.2 kcal/mol

atom x y z Fx Fy Fz
C1 0.087 -3.689 1.221 -28.5 -57.9 15.7
C2 0.425 -2.660 0.491 -87.1 86.5 85.0
C3 -0.135 -1.259 0.794 14.5 -47.0 -4.7
C4 0.126 -0.164 0.093 -25.4 68.2 33.8
C5 0.951 -0.100 -1.075 62.2 -23.2 -4.0
O6 2.113 0.284 -1.136 7.3 17.3 13.0
C7 0.471 -0.707 -2.257 -119.0 -30.4 -101.7
O8 1.271 -0.915 -3.375 124.4 69.4 58.2
C9 -0.414 1.336 0.462 104.8 -102.3 141.2
C10 -0.894 1.892 -0.683 -227.9 53.2 14.6
C11 0.906 2.152 1.011 -237.2 -16.3 140.6
C12 -1.457 1.226 1.621 148.5 -89.5 1.5
H13 0.462 -4.718 0.976 -8.3 27.0 10.9
H14 -0.754 -3.600 1.954 25.7 -3.6 -11.7
H15 1.068 -2.650 -0.234 86.9 -11.9 -93.2
H16 -0.729 -1.155 1.685 -5.3 -3.9 3.5
H17 0.017 -1.689 -2.125 -5.4 -1.2 24.2
H18 -0.474 -0.115 -2.655 33.1 -14.1 24.4
H19 2.233 -0.409 -2.908 -80.5 -45.1 -50.4
H20 -0.279 2.090 -1.359 124.9 25.1 -138.9
H21 -1.837 1.386 -1.108 35.1 5.5 8.8
H22 -1.337 2.907 -0.483 8.7 -12.0 4.0
H23 1.183 1.729 1.966 6.9 3.0 0.4
H24 1.547 2.207 0.374 178.5 5.3 -165.3
H25 0.439 3.144 1.101 12.0 0.1 13.2
H26 -1.781 2.111 1.722 -59.8 152.8 27.3
H27 -2.171 0.652 1.227 -70.6 -60.1 -17.7
H28 -0.986 0.871 2.596 -18.5 5.0 -32.9

Bond to hydrogen, length, relaxed length, force on H away from its neighbour:
C1–H13 1.122 1.079 -29.9
C1–H14 1.119 1.081 -27.3
C2–H15 0.969 1.083 127.3
C3–H16 1.076 1.083 5.4
C7–H17 1.090 1.093 6.3
C7–H18 1.184 1.096 -41.7
O8–H19 1.183 0.966 -104.6
C10–H20 0.935 1.091 187.9
C10–H21 1.151 1.091 -34.4
C10–H22 1.125 1.090 -13.5
C11–H23 1.081 1.090 0.9
C11–H24 0.905 1.087 243.0
C11–H25 1.100 1.091 -3.9
C12–H26 0.948 1.089 166.0
C12–H27 0.997 1.090 92.1
C12–H28 1.140 1.090 -37.4

N#Cc1ccc(/C(=C/C(N)=O)C2CC2)cc1

Energy above the relaxed shape: 53.5 kcal/mol

atom x y z Fx Fy Fz
N1 -1.194 3.671 -4.542 20.8 -40.6 54.6
C2 -0.912 2.948 -3.640 -27.6 44.7 -76.5
C3 -0.700 2.026 -2.594 -9.0 16.8 45.2
C4 -0.941 2.501 -1.291 20.7 -37.8 -10.2
C5 -0.649 1.583 -0.236 -64.2 178.0 93.6
C6 -0.255 0.392 -0.372 76.3 -197.5 -79.6
C7 0.017 -0.671 0.681 40.6 37.6 16.8
C8 -1.012 -1.376 1.146 -40.1 19.6 -15.7
C9 -1.096 -2.254 2.279 135.6 -65.7 43.1
N10 -2.234 -2.903 2.512 -12.6 84.2 -90.1
O11 0.001 -2.613 2.900 -87.6 31.2 -30.6
C12 1.419 -0.722 1.271 -10.5 65.6 -79.9
C13 2.262 0.594 1.250 52.6 -58.3 79.8
C14 2.662 -0.560 0.365 -103.2 80.7 -57.6
C15 0.032 -0.082 -1.748 -19.6 -10.6 22.1
C16 -0.263 0.698 -2.812 -1.2 44.2 -4.1
H17 -1.292 3.501 -1.094 1.2 -0.3 -0.8
H18 -0.771 1.954 0.881 0.0 -12.9 -55.1
H19 -1.957 -1.195 0.643 -2.3 1.4 -0.5
H20 -2.299 -3.497 3.214 -7.6 -72.4 84.9
H21 -3.022 -2.654 1.944 -5.7 -5.3 6.4
H22 1.516 -1.391 2.023 7.7 -36.2 52.8
H23 2.943 0.734 2.208 -37.3 -5.8 -47.2
H24 1.887 1.495 0.886 -15.5 23.1 -18.6
H25 2.492 -0.321 -0.739 5.8 -17.3 37.6
H26 3.449 -1.119 0.589 73.6 -49.7 21.3
H27 0.327 -1.094 -2.018 3.4 1.0 18.3
H28 -0.126 0.470 -3.842 5.6 -17.9 -10.0

Bond to hydrogen, length, relaxed length, force on H away from its neighbour:
C4–H17 1.078 1.079 -0.8
C5–H18 1.183 1.082 -56.1
C8–H19 1.086 1.085 2.5
N10–H20 0.922 1.003 111.8
N10–H21 1.003 1.001 -0.5
C12–H22 1.011 1.076 64.0
C13–H23 1.184 1.078 -60.3
C13–H24 1.042 1.080 32.1
C14–H25 1.142 1.080 -40.8
C14–H26 0.991 1.079 91.3
C15–H27 1.088 1.081 -4.5
C16–H28 1.064 1.081 14.2

COP(=O)(/C=C\Cl)OC

Energy above the relaxed shape: 5.4 kcal/mol

atom x y z Fx Fy Fz
C1 1.125 1.493 1.329 39.2 -9.8 25.6
O2 0.372 1.005 0.253 9.0 29.3 -21.5
P3 -0.364 -0.344 0.368 -11.7 -31.3 -18.2
O4 -1.047 -0.550 1.628 -7.0 -3.6 20.2
C5 0.819 -1.642 0.013 8.8 21.6 -32.9
C6 1.700 -1.693 -1.019 -25.2 -7.5 42.6
Cl7 1.859 -0.487 -2.180 3.9 9.2 -14.2
O8 -1.285 -0.330 -0.912 15.1 -12.0 6.5
C9 -2.422 0.518 -0.910 15.1 9.3 -24.0
H10 1.415 2.531 1.126 -7.5 -7.9 0.4
H11 0.523 1.405 2.248 10.5 3.9 -5.9
H12 2.101 0.892 1.434 -33.3 17.7 -1.3
H13 0.789 -2.435 0.711 2.8 -19.1 11.8
H14 2.364 -2.533 -1.098 6.0 -2.6 -6.4
H15 -2.953 0.259 -1.801 -12.1 -4.0 -8.7
H16 -3.023 0.389 -0.050 -11.7 -3.2 21.0
H17 -2.078 1.534 -1.028 -2.0 9.9 5.2

Bond to hydrogen, length, relaxed length, force on H away from its neighbour:
C1–H10 1.097 1.084 -9.5
C1–H11 1.102 1.088 -11.0
C1–H12 1.151 1.090 -37.6
C5–H13 1.057 1.082 22.0
C6–H14 1.074 1.079 6.2
C9–H15 1.069 1.083 14.2
C9–H16 1.057 1.088 24.1
C9–H17 1.079 1.088 8.1

COCC/C=C/[C@@H]1CO1

Energy above the relaxed shape: 124.9 kcal/mol

atom x y z Fx Fy Fz
C1 -3.636 0.778 -1.358 -9.7 -20.6 86.8
O2 -2.724 -0.329 -1.254 33.3 73.1 21.5
C3 -1.253 0.173 -0.738 -121.8 56.5 10.7
C4 -0.655 -1.115 -0.835 66.1 99.0 352.6
C5 0.905 -0.647 -0.307 -18.1 -52.3 66.5
C6 1.354 -1.061 0.950 124.7 178.5 -141.5
C7 2.769 -0.563 1.552 -49.7 -1.2 -95.8
C8 2.996 0.844 1.846 12.8 -36.0 -15.9
O9 3.425 0.345 0.509 -26.9 6.0 58.5
H10 -4.535 0.403 -1.763 -26.3 -13.6 -0.8
H11 -3.879 1.432 -0.369 14.7 -45.6 -37.2
H12 -3.333 1.487 -2.004 36.5 54.2 -56.1
H13 -0.829 1.069 -1.261 -9.2 -31.3 -19.8
H14 -1.453 0.765 0.274 9.3 -53.1 -31.0
H15 -0.787 -1.837 0.042 -21.5 20.5 -40.2
H16 -0.365 -1.466 -1.583 64.4 -125.0 -279.1
H17 1.554 -0.082 -0.947 -0.3 12.2 -1.9
H18 1.032 -1.753 1.472 -94.7 -144.7 109.9
H19 3.485 -1.329 1.827 -6.2 1.7 11.0
H20 2.213 1.567 2.025 -3.5 -0.9 -16.3
H21 3.821 0.875 2.493 26.1 22.8 18.2

Bond to hydrogen, length, relaxed length, force on H away from its neighbour:
C1–H10 1.055 1.086 27.6
C1–H11 1.210 1.095 -58.0
C1–H12 1.006 1.095 85.2
C3–H13 1.121 1.098 -19.3
C3–H14 1.189 1.097 -54.4
C4–H15 1.144 1.089 -41.3
C4–H16 0.876 1.091 309.8
C5–H17 1.072 1.085 7.4
C6–H18 0.925 1.085 203.3
C7–H19 1.084 1.085 -2.5
C8–H20 1.081 1.083 -0.8
C8–H21 1.049 1.083 32.4